**Reaction energies (calculated, gas phase, 298.15 K, from a machine-learned potential, ±3 kJ/mol)**

| reaction | ΔH (kJ/mol) | ΔG (kJ/mol) | log10 K |
| --- | --- | --- | --- |
| N#CC1CN1C1CCC1 + hydrogen ([H][H]) -> CCC(C)N1CC1C#N | -150.4 | -119.3 | 20.9 |
| CC1CC(Br)CC1F + hydrogen chloride (Cl) -> CC1CC(Cl)CC1F + hydrogen bromide (Br) | 10.3 | 9.7 | -1.7 |
| NCC(Cl)CF + water (O) -> NCC(O)CF + hydrogen chloride (Cl) | 14.4 | 17.1 | -3.0 |
| Nc1ccc(C2=CCC2)cc1 + nitric acid (O[N+](=O)[O-]) -> Nc1ccc(C2=CCC2)c([N+](=O)[O-])c1 + water (O) | -109.3 | -103.8 | 18.2 |
| OCC1C=N1 + chlorine (ClCl) -> OCC1(Cl)C=N1 + hydrogen chloride (Cl) | -133.6 | -131.2 | 23.0 |
| COC(=O)N1CCC(C(C)=O)CC1=O + chlorine (ClCl) -> COC(=O)N1C(=O)CC(C(C)=O)CC1Cl + hydrogen chloride (Cl) | -129.4 | -126.8 | 22.2 |
| CC(=O)OCC(=O)CC(O)C1CCC1 + chlorine (ClCl) -> CC(=O)OCC(=O)CC(O)C1(Cl)CCC1 + hydrogen chloride (Cl) | -139.3 | -134.2 | 23.5 |
| COc1cccc(C(=O)CBr)c1 + chlorine (ClCl) -> COc1cccc(C(=O)CBr)c1Cl + hydrogen chloride (Cl) | -96.7 | -93.9 | 16.5 |